Calculated enthalpies of homolysis of C=CCNC(=O)CC(F)(F)F (gas phase, 298.15 K, ±2 kJ/mol)

bond	radicals formed	enthalpy of homolysis (kJ/mol)
C-H	C=C[CH]NC(=O)CC(F)(F)F + [H]	335
C-N	[CH2]C=C + [NH]C(=O)CC(F)(F)F	347
C-C	C=CCN[C]=O + [CH2]C(F)(F)F	370
C-C	[CH]=C + [CH2]NC(=O)CC(F)(F)F	394
C-C	[CH2]C(=O)NCC=C + F[C](F)F	399
C-N	C=CC[NH] + O=[C]CC(F)(F)F	413
C-H	C=CCNC(=O)[CH]C(F)(F)F + [H]	420
C-H	C=[C]CNC(=O)CC(F)(F)F + [H]	457
N-H	C=CC[N]C(=O)CC(F)(F)F + [H]	460
C-H	[CH]=CCNC(=O)CC(F)(F)F + [H]	466
C-F	C=CCNC(=O)C[C](F)F + [F]	530